Distorted molecules, calculated positions (Å), displacements from the relaxed shape (Å), forces (eV/Å, ±0.009) and work on the way back, half of force times distance (eV). Atoms in the order of the SMILES, hydrogens last

OCCc1cccs1

{"atoms": ["O", "C", "C", "C", "C", "C", "C", "S", "H", "H", "H", "H", "H", "H", "H", "H"],
 "positions": [[-0.39, -2.1, 1.18], [-1.5, -1.26, 0.94], [-1.38, -0.52, -0.39], [-0.17, 0.37, -0.42], [1.09, 0.07, -0.86], [2.02, 1.13, -0.65], [1.44, 2.21, -0.05], [-0.22, 1.95, 0.27], [0.4, -1.55, 1.14], [-1.63, -0.54, 1.75], [-2.63, -2.11, 0.91], [-2.29, 0.05, -0.57], [-1.29, -1.26, -1.2], [1.33, -0.87, -1.34], [3.05, 1.09, -0.95], [1.9, 3.15, 0.22]],
 "displacements": [[0.0, 0.0, 0.0], [0.0, 0.0, 0.0], [0.0, 0.0, 0.0], [0.0, 0.0, 0.0], [0.0, 0.0, 0.0], [0.0, 0.0, 0.0], [0.0, 0.0, 0.0], [0.0, 0.0, 0.0], [0.0, 0.0, 0.0], [0.0, 0.0, 0.0], [-0.26, -0.2, -0.01], [0.0, 0.0, 0.0], [0.0, 0.0, 0.0], [0.0, 0.0, 0.0], [0.0, 0.0, 0.0], [0.0, 0.0, 0.0]],
 "forces": [[-0.44, -0.02, -0.03], [-2.67, -2.28, -0.13], [-0.21, -0.22, -0.05], [0.01, -0.03, 0.07], [0.01, 0.01, 0.0], [0.01, -0.02, -0.01], [-0.02, 0.02, 0.01], [0.02, 0.02, 0.01], [0.01, 0.06, -0.02], [-0.24, -0.22, 0.03], [3.56, 2.69, 0.1], [-0.01, -0.01, 0.01], [-0.01, 0.01, 0.0], [0.0, 0.0, 0.0], [-0.01, 0.0, 0.0], [-0.01, -0.01, 0.0]],
 "work": [[0.0], [0.0], [0.0], [0.0], [0.0], [0.0], [0.0], [0.0], [0.0], [0.0], [0.73], [0.0], [0.0], [0.0], [0.0], [0.0]]}

Sum of the work: 0.73 eV. Energy above the relaxed shape: 0.99 eV

N#Cc1ccc(COC(=O)C[N+](=O)[O-])cc1

{"atoms": ["N", "C", "C", "C", "C", "C", "C", "O", "C", "O", "C", "N", "O", "O", "C", "C", "H", "H", "H", "H", "H", "H", "H", "H"],
 "positions": [[4.96, 2.88, -0.07], [3.6, 2.61, -0.29], [2.35, 2.03, -0.13], [1.66, 2.17, 1.09], [0.32, 1.65, 0.99], [-0.39, 1.11, -0.07], [-1.53, 0.53, 0.02], [-1.59, -0.79, -0.31], [-1.42, -1.5, 0.91], [-1.15, -1.07, 1.94], [-1.48, -2.88, 0.75], [-1.73, -3.35, -0.71], [-1.06, -3.4, -1.73], [-2.98, -3.48, -0.76], [0.65, 1.13, -1.37], [1.9, 1.78, -1.5], [2.1, 2.39, 1.83], [-0.12, 1.44, 2.16], [-2.36, 0.97, -1.05], [-2.1, 1.01, 0.88], [-0.4, -3.3, 0.84], [-1.9, -3.49, 1.65], [0.04, 0.69, -2.35], [2.36, 1.52, -2.28]],
 "displacements": [[0.11, -0.05, 0.2], [-0.15, 0.07, -0.05], [-0.05, -0.03, 0.08], [-0.04, 0.12, 0.1], [-0.07, 0.07, -0.03], [-0.18, -0.01, 0.07], [0.09, -0.06, 0.14], [0.03, 0.06, -0.08], [-0.03, 0.01, 0.01], [0.06, -0.05, -0.04], [-0.14, 0.13, 0.06], [0.09, 0.06, -0.05], [-0.08, 0.2, -0.21], [0.05, 0.02, 0.04], [0.15, -0.01, -0.02], [0.1, 0.18, -0.12], [-0.08, -0.01, -0.07], [0.03, -0.11, 0.21], [-0.18, 0.05, -0.07], [0.03, 0.14, 0.08], [-0.09, 0.04, 0.06], [0.07, 0.0, 0.22], [0.01, -0.09, -0.1], [0.0, -0.09, 0.03]],
 "forces": [[-11.37, -2.06, -2.2], [13.78, 2.44, 3.5], [0.75, 2.59, -1.55], [-7.0, -4.99, -13.47], [-0.8, -0.69, 5.63], [14.75, 5.47, -3.09], [-12.0, 1.05, -3.41], [0.01, -2.62, 3.28], [-0.71, 0.48, -5.14], [0.77, 2.93, 4.35], [4.28, -6.58, -0.43], [-4.9, 0.55, -0.21], [1.23, 0.11, 1.94], [0.7, -0.48, -0.24], [-4.87, -0.45, -1.57], [-8.24, -1.92, 9.36], [5.53, 3.12, 10.13], [0.62, 0.91, -3.49], [2.21, -0.62, 2.79], [0.38, -1.72, -0.58], [-1.0, 1.3, 0.16], [-0.46, 1.09, -2.29], [1.91, 1.09, 2.43], [4.45, -1.02, -5.9]],
 "work": [[0.79], [1.04], [0.12], [0.83], [0.08], [1.46], [0.81], [0.21], [0.01], [0.14], [0.74], [0.2], [0.24], [-0.01], [0.35], [1.15], [0.59], [0.41], [0.31], [0.14], [-0.08], [0.27], [0.16], [0.04]]}

Sum of the work: 10.01 eV. Energy above the relaxed shape: 10.87 eV